Computed geometry (gas phase, Å, at the energy minimum)

COCNS(=O)(=O)[C@H]1C[C@H](C)[C@@H](C=O)C1, C9H17NO4S:

Rotational constants (GHz): 0.912, 0.414, 0.341

32
C9H17NO4S
C 2.586 2.928 1.279
O 2.537 3.156 -0.121
C 1.600 2.365 -0.785
N 2.012 0.974 -0.917
S 1.492 -0.225 0.054
O 2.617 -1.059 0.344
O 0.716 0.356 1.110
C 0.382 -1.174 -0.966
C -0.263 -2.288 -0.137
C -1.473 -1.646 0.557
C -2.606 -2.630 0.795
C -1.868 -0.457 -0.355
C -2.027 0.831 0.420
O -1.802 1.929 -0.028
C -0.811 -0.356 -1.464
H 3.271 3.665 1.686
H 1.598 3.051 1.726
H 2.951 1.927 1.510
H 1.515 2.788 -1.782
H 0.628 2.374 -0.291
H 2.951 0.818 -1.254
H 1.010 -1.550 -1.772
H 0.431 -2.758 0.559
H -0.606 -3.057 -0.833
H -1.145 -1.244 1.517
H -3.448 -2.150 1.295
H -2.279 -3.461 1.420
H -2.965 -3.039 -0.151
H -2.856 -0.643 -0.789
H -2.406 0.714 1.452
H -0.568 0.680 -1.697
H -1.173 -0.820 -2.381

COCNS(=O)(=O)[C@H]1C[C@@H](C)[C@H](C=O)C1, C9H17NO4S:

Rotational constants (GHz): 0.764, 0.336, 0.292

32
C9H17NO4S
C 1.676 3.390 -1.297
O 0.780 2.302 -1.399
C 0.863 1.696 -2.675
N -0.035 0.588 -2.762
S 0.338 -0.845 -2.060
O 1.704 -1.111 -2.378
O -0.708 -1.740 -2.440
C 0.243 -0.601 -0.304
C -1.127 -0.161 0.198
C -1.038 -0.465 1.693
C -2.373 -0.463 2.415
C -0.311 -1.814 1.740
C 0.540 -2.007 2.966
O 0.625 -1.216 3.875
C 0.535 -1.916 0.440
H 1.566 3.804 -0.300
H 2.709 3.063 -1.442
H 1.444 4.163 -2.035
H 1.874 1.329 -2.860
H 0.593 2.421 -3.447
H -1.021 0.798 -2.732
H 0.989 0.161 -0.080
H -1.333 0.888 -0.011
H -1.902 -0.778 -0.265
H -0.384 0.277 2.159
H -3.044 -1.208 1.983
H -2.857 0.510 2.339
H -2.240 -0.691 3.472
H -1.041 -2.630 1.745
H 1.118 -2.949 2.992
H 1.601 -2.031 0.632
H 0.216 -2.766 -0.160

COCNS(=O)(=O)[C@@H]1C[C@H](C)[C@H](C=O)C1, C9H17NO4S:

Rotational constants (GHz): 0.793, 0.370, 0.304

32
C9H17NO4S
C -0.210 0.413 4.230
O -0.406 0.666 2.853
C -0.060 1.999 2.530
N -0.260 2.248 1.139
S 0.815 1.699 0.029
O 0.387 2.244 -1.220
O 2.116 1.970 0.553
C 0.623 -0.066 -0.036
C 1.544 -0.684 -1.120
C 0.610 -1.387 -2.120
C 0.250 -0.482 -3.294
C -0.614 -1.731 -1.241
C -1.819 -2.140 -2.035
O -2.883 -1.572 -2.005
C -0.811 -0.494 -0.373
H -0.827 1.076 4.844
H 0.838 0.548 4.510
H -0.502 -0.616 4.413
H -0.688 2.691 3.098
H 0.990 2.189 2.762
H -1.213 2.238 0.806
H 0.904 -0.401 0.960
H 2.166 0.064 -1.610
H 2.212 -1.400 -0.645
H 1.076 -2.296 -2.501
H 1.148 -0.228 -3.855
H -0.197 0.452 -2.956
H -0.445 -0.971 -3.978
H -0.343 -2.590 -0.615
H -1.678 -3.025 -2.684
H -1.321 0.271 -0.960
H -1.401 -0.683 0.520

COCNc1ccc(C(=O)c2ccc3ncoc3c2)cn1, C15H13N3O3:

Rotational constants (GHz): 0.760, 0.124, 0.112

34
C15H13N3O3
C 4.180 1.085 -3.702
O 4.027 -0.277 -3.354
C 2.844 -0.837 -3.865
N 1.648 -0.283 -3.310
C 1.192 -0.555 -2.051
C 1.976 -1.258 -1.115
C 1.433 -1.509 0.123
C 0.151 -1.036 0.433
C -0.441 -1.372 1.750
O -0.027 -2.325 2.387
C -1.559 -0.542 2.295
C -2.534 -1.199 3.070
C -3.592 -0.517 3.647
C -3.639 0.861 3.451
N -4.548 1.824 3.900
C -4.078 2.923 3.425
O -2.936 2.835 2.688
C -2.654 1.495 2.703
C -1.601 0.838 2.098
C -0.530 -0.344 -0.564
N -0.039 -0.107 -1.780
H 5.132 1.410 -3.296
H 3.380 1.695 -3.280
H 4.189 1.208 -4.789
H 2.917 -1.901 -3.640
H 2.792 -0.699 -4.948
H 0.999 0.211 -3.897
H 2.981 -1.565 -1.361
H 1.982 -2.061 0.872
H -2.431 -2.266 3.205
H -4.348 -1.024 4.228
H -4.486 3.912 3.541
H -0.846 1.361 1.529
H -1.536 0.018 -0.393

COCNc1ccc(C)cc1F, C9H12FNO:

Rotational constants (GHz): 1.751, 0.530, 0.434

24
C9H12FNO
C -0.867 -0.952 3.608
O 0.243 -1.299 2.804
C -0.123 -2.039 1.666
N -0.946 -1.304 0.749
C -0.370 -0.415 -0.149
C 0.872 0.186 0.054
C 1.389 1.074 -0.886
C 0.693 1.405 -2.044
C 1.241 2.395 -3.033
C -0.555 0.811 -2.249
C -1.051 -0.070 -1.315
F -2.252 -0.656 -1.525
H -1.403 -1.848 3.937
H -0.476 -0.431 4.476
H -1.558 -0.302 3.071
H -0.679 -2.934 1.960
H 0.824 -2.329 1.209
H -1.764 -1.775 0.407
H 1.419 -0.027 0.961
H 2.356 1.522 -0.703
H 0.983 2.117 -4.053
H 2.325 2.454 -2.961
H 0.841 3.393 -2.851
H -1.142 1.021 -3.133

COCNc1ccccc1NC(=O)c1nnn[nH]1, C10H12N6O2:

Rotational constants (GHz): 0.693, 0.250, 0.195

30
C10H12N6O2
C -1.933 -0.765 -2.845
O -1.283 -1.963 -2.470
C -1.335 -2.191 -1.077
N -0.686 -1.211 -0.259
C 0.683 -0.994 -0.369
C 1.492 -1.754 -1.226
C 2.870 -1.601 -1.239
C 3.488 -0.666 -0.417
C 2.702 0.115 0.415
C 1.319 -0.040 0.443
N 0.610 0.742 1.398
C -0.493 1.476 1.194
O -1.171 1.531 0.175
C -0.881 2.282 2.377
N -0.274 2.366 3.539
N -1.006 3.244 4.271
N -2.016 3.680 3.592
N -1.949 3.082 2.396
H -2.979 -0.771 -2.522
H -1.437 0.112 -2.423
H -1.894 -0.710 -3.928
H -0.869 -3.162 -0.927
H -2.378 -2.235 -0.750
H -1.213 -0.358 -0.135
H 1.026 -2.459 -1.897
H 3.461 -2.211 -1.907
H 4.560 -0.536 -0.431
H 3.153 0.860 1.058
H 1.053 0.882 2.296
H -2.622 3.255 1.668